Calculated tautomeric equilibria (isolated molecules, 298.15 K, from a machine-learned potential, ±0.4 kcal/mol)

tautomer A: tautomer B, ΔH (A to B) (kcal/mol), ΔG (A to B) (kcal/mol)
- O=NOC1=CCC(=S)O1: O=NOc1ccc(S)o1, -4.3, -4.6
- OC=C1CC2CCCC1C2: O=CC1CC2CCCC1C2, -7.5, -7.5